## Calculated conformers of CC(=O)C/C=C(\C)[SiH3] (gas phase, atoms numbered as in the SMILES, hydrogens last, from a machine-learned potential, ±0.1 kcal/mol)

conformer,shape,relative energy (kcal/mol)
1,C1-C2-C4-C5 -79°; C2-C4-C5-C6 105°,0.00
2,C1-C2-C4-C5 -71°; C2-C4-C5-C6 -81°,0.07
3,C1-C2-C4-C5 -172°; C2-C4-C5-C6 130°,0.51
4,C1-C2-C4-C5 -175°; C2-C4-C5-C6 -126°,0.63